**Reaction enthalpies from bond strengths, computed (isolated molecules, 298.15 K, bond dissociation enthalpies in kcal/mol, ±0.6 kcal/mol)**

CP(C)C(=S)Cc1ccc(F)cc1 + CCl (chloromethane) -> CF (fluoromethane) + CP(C)C(=S)Cc1ccc(Cl)cc1: ΔH 2.7 kcal/mol
  broken: F-C in CP(C)C(=S)Cc1ccc(F)cc1 126.5, C-Cl in CCl (chloromethane) 83.6
  formed: F-C in CF (fluoromethane) 110.3, C-Cl in CP(C)C(=S)Cc1ccc(Cl)cc1 97.1